Computed isomers (isolated molecules, 298.15 K)

C5H3F2N5O (±2 kJ/mol):

| isomer | enthalpy above the lowest of these (kJ/mol) |
| --- | --- |
| N#Cc1nc(C(F)F)nn1C(N)=O | 0.0 |
| Oc1n[nH]c2c(C(F)F)nnnc12 | 213.1 |

C11H16O2 (±2 kJ/mol):

| isomer | enthalpy above the lowest of these (kJ/mol) |
| --- | --- |
| CCC[C@H](CO)Oc1ccccc1 | 0.0 |
| C=CC[C@H](/C=C/CC(C)=O)OC=C | 169.7 |
| C=CO[C@H](/C=C/[C@@H]1CO1)C1CCC1 | 306.4 |

C10H10F2N2S (±1 kJ/mol):

| isomer | enthalpy above the lowest of these (kJ/mol) |
| --- | --- |
| N#C/C=C\[C@H]1CCCS[C@H]1C(F)(F)C#N | 0.0 |
| N#C/C=C/[C@H]1CCCS[C@@H]1C(F)(F)C#N | 2.2 |

C18H17NO2 (±1.3 kJ/mol):

| isomer | enthalpy above the lowest of these (kJ/mol) |
| --- | --- |
| C#CO/N=C/c1cc(C(C)(C)C)cc2cc(C=O)ccc12 | 0.0 |
| C#CO/N=C\c1cc(C(C)(C)C)cc2cc(C=O)ccc12 | 9.0 |